## Enthalpies of homolysis (computed, isolated molecules, 298.15 K, machine-learned potential, ±2 kJ/mol)

### CCN1CC(C)CC1=O

bond	radicals formed	enthalpy of homolysis (kJ/mol)
C-C	[CH3] (methyl radical) + [CH2]N1CC(C)CC1=O	345.4
C-N	[CH2]C (ethyl radical) + CC1C[N]C(=O)C1	395.3
C-C	CCN1C[CH]CC1=O + [CH3] (methyl radical)	368.5
C-H	[CH2]CN1CC(C)CC1=O + [H] (hydrogen atom)	426.4
C-H	C[CH]N1CC(C)CC1=O + [H] (hydrogen atom)	387.5
C-H	CCN1[CH]C(C)CC1=O + [H] (hydrogen atom)	386.2
C-H	CCN1C[C](C)CC1=O + [H] (hydrogen atom)	402.6
C-H	[CH2]C1CC(=O)N(CC)C1 + [H] (hydrogen atom)	425.5
C-H	CCN1CC(C)[CH]C1=O + [H] (hydrogen atom)	399.9

### CCN1CC(O)CC1=O

bond	radicals formed	enthalpy of homolysis (kJ/mol)
C-C	[CH3] (methyl radical) + [CH2]N1CC(O)CC1=O	346.8
C-N	[CH2]C (ethyl radical) + O=C1CC(O)C[N]1	397.3
C-O	CCN1C[CH]CC1=O + [OH] (hydroxyl radical)	392.5
C-H	[CH2]CN1CC(O)CC1=O + [H] (hydrogen atom)	427.2
C-H	C[CH]N1CC(O)CC1=O + [H] (hydrogen atom)	390.8
C-H	CCN1[CH]C(O)CC1=O + [H] (hydrogen atom)	385.6
C-H	CCN1C[C](O)CC1=O + [H] (hydrogen atom)	398.5
O-H	CCN1CC([O])CC1=O + [H] (hydrogen atom)	444.1
C-H	CCN1CC(O)[CH]C1=O + [H] (hydrogen atom)	405.3

### CCN1CCCC1=O

bond	radicals formed	enthalpy of homolysis (kJ/mol)
C-C	[CH3] (methyl radical) + [CH2]N1CCCC1=O	345.4
C-N	[CH2]C (ethyl radical) + O=C1CCC[N]1	395.1
C-H	[CH2]CN1CCCC1=O + [H] (hydrogen atom)	427.1
C-H	C[CH]N1CCCC1=O + [H] (hydrogen atom)	387.5
C-H	CCN1[CH]CCC1=O + [H] (hydrogen atom)	385.7
C-H	CCN1C[CH]CC1=O + [H] (hydrogen atom)	410.2
C-H	CCN1CC[CH]C1=O + [H] (hydrogen atom)	397.9

### CN(C)C1CNC(=O)C1

bond	radicals formed	enthalpy of homolysis (kJ/mol)
C-N	[CH3] (methyl radical) + C[N]C1CNC(=O)C1	329.5
C-N	C[N]C + O=C1C[CH]CN1	328.0
C-H	[CH2]N(C)C1CNC(=O)C1 + [H] (hydrogen atom)	389.1
C-H	CN(C)[C]1CNC(=O)C1 + [H] (hydrogen atom)	381.7
C-H	CN(C)C1[CH]NC(=O)C1 + [H] (hydrogen atom)	391.5
N-H	CN(C)C1C[N]C(=O)C1 + [H] (hydrogen atom)	452.0
C-H	CN(C)C1[CH]C(=O)NC1 + [H] (hydrogen atom)	407.0